Tautomers (calculated, isolated molecules, 298.15 K, machine-learned potential, ±0.3 kcal/mol)

tautomer A	tautomer B	ΔH (A to B) (kcal/mol)	ΔG (A to B) (kcal/mol)
COCC(N)=S	COCC(=N)S	11.1	11.3
COCC(N)=S	COC=C(N)S	14.1	13.7
CN(C)CC(=O)CN	CN(C)CC(O)=CN	3.6	4.7
CN(C)CC(=O)CN	CN(C)CC(O)C=N	6.5	7.6
CN(C)CC(=O)CN	CN(C)C=C(O)CN	6.0	6.5
C=CC(C=O)CCl	C=CC(=CO)CCl	2.8	3.5